Calculated vibrations (isolated molecules, harmonic)

**OCC[C@H](Br)C[C@@H]1CO1, C6H11BrO2**

Vibrational wavenumbers, cm⁻¹: 49, 56, 80, 112, 160, 195, 234, 266, 309, 375, 417, 447, 537, 574, 824, 841, 872, 900, 926, 988, 1049, 1074, 1084, 1089, 1115, 1143, 1158, 1174, 1186, 1223, 1259, 1278, 1285, 1316, 1335, 1368, 1411, 1456, 1459, 1466, 1484, 1529, 1538, 3023, 3027, 3035, 3072, 3085, 3091, 3116, 3120, 3126, 3214, 3867
Zero-point energy: 105.0 kcal/mol
Entropy at 298.15 K (vibrations below 60 cm^-1 counted as 60): 433.3 J/(mol K)
Rotational constants (GHz): 1.676, 0.666, 0.520

**OCC[C@H](Br)CF, C4H8BrFO**

Vibrational wavenumbers, cm⁻¹: 54, 121, 134, 190, 207, 245, 316, 357, 390, 527, 668, 854, 876, 985, 1048, 1065, 1087, 1131, 1149, 1178, 1239, 1265, 1278, 1324, 1347, 1410, 1422, 1459, 1472, 1518, 1530, 3022, 3044, 3066, 3068, 3098, 3129, 3145, 3863
Zero-point energy: 76.2 kcal/mol
Entropy at 298.15 K (vibrations below 60 cm^-1 counted as 60): 388.5 J/(mol K)
Rotational constants (GHz): 1.584, 1.347, 0.801

**OCC[C@H](Br)COC(F)(F)F, C5H8BrF3O2**

Vibrational wavenumbers, cm⁻¹: 15, 41, 56, 90, 128, 152, 184, 218, 247, 310, 359, 438, 440, 467, 562, 572, 626, 635, 719, 847, 875, 924, 998, 1012, 1070, 1091, 1131, 1141, 1186, 1192, 1250, 1260, 1271, 1299, 1316, 1320, 1342, 1411, 1441, 1458, 1471, 1515, 1529, 3027, 3034, 3052, 3073, 3112, 3123, 3130, 3865
Zero-point energy: 87.2 kcal/mol
Entropy at 298.15 K (vibrations below 60 cm^-1 counted as 60): 465.2 J/(mol K)
Rotational constants (GHz): 1.187, 0.403, 0.335

**OCC[C@H](Br)Cc1ccco1, C8H11BrO2**

Vibrational wavenumbers, cm⁻¹: 32, 43, 64, 83, 135, 190, 202, 233, 271, 343, 358, 396, 524, 610, 611, 657, 745, 760, 818, 844, 866, 877, 900, 938, 963, 1026, 1043, 1076, 1093, 1113, 1122, 1166, 1180, 1194, 1246, 1262, 1266, 1284, 1324, 1345, 1355, 1410, 1424, 1457, 1468, 1479, 1529, 1550, 1643, 3020, 3035, 3058, 3066, 3088, 3108, 3141, 3257, 3269, 3294, 3866
Zero-point energy: 112.5 kcal/mol
Entropy at 298.15 K (vibrations below 60 cm^-1 counted as 60): 456.5 J/(mol K)
Rotational constants (GHz): 1.260, 0.426, 0.357

**OCC[C@H](Br)c1ccncc1, C8H10BrNO**

Vibrational wavenumbers, cm⁻¹: 35, 52, 95, 123, 168, 196, 250, 256, 288, 383, 387, 487, 545, 572, 672, 702, 762, 801, 843, 885, 886, 922, 981, 1004, 1008, 1077, 1080, 1092, 1105, 1108, 1176, 1208, 1236, 1246, 1263, 1268, 1307, 1351, 1373, 1395, 1447, 1455, 1480, 1528, 1531, 1611, 1646, 3018, 3054, 3065, 3112, 3144, 3173, 3175, 3195, 3197, 3859
Zero-point energy: 106.2 kcal/mol
Entropy at 298.15 K (vibrations below 60 cm^-1 counted as 60): 439.9 J/(mol K)
Rotational constants (GHz): 0.934, 0.598, 0.423

**OCCC[C@H](Br)C(F)F, C5H9BrF2O**

Vibrational wavenumbers, cm⁻¹: 42, 66, 81, 144, 173, 196, 234, 278, 304, 330, 393, 524, 558, 642, 714, 789, 880, 934, 965, 1038, 1083, 1098, 1112, 1138, 1163, 1194, 1234, 1247, 1291, 1315, 1346, 1387, 1396, 1411, 1428, 1458, 1482, 1490, 1540, 3009, 3048, 3061, 3063, 3101, 3112, 3116, 3129, 3863
Zero-point energy: 89.5 kcal/mol
Entropy at 298.15 K (vibrations below 60 cm^-1 counted as 60): 429.3 J/(mol K)
Rotational constants (GHz): 1.131, 0.858, 0.564